Calculated geometry (isolated molecules, Å, at the energy minimum)

23
C8H10N2O3
H 0.367 2.948 2.381
H 1.180 0.489 1.503
O 1.136 -1.416 0.158
C -2.456 2.240 -0.912
H -1.349 -0.382 -1.574
H 3.532 -3.484 1.132
C 2.937 -2.573 1.147
H 2.484 -2.474 2.132
N 0.149 -1.438 -0.819
H 2.313 -2.718 -0.919
H 1.197 -3.473 0.230
N -2.865 1.471 -1.850
H 3.601 -1.726 0.982
C 1.876 -2.634 0.077
H -4.156 1.409 -3.186
C 0.382 1.100 1.132
O -3.937 2.063 -2.519
H -2.928 3.200 -0.728
C -0.501 0.789 0.043
C 0.007 2.316 1.591
C -1.349 1.869 -0.062
O -1.044 2.801 0.879
C -0.577 -0.378 -0.818
SMILES: CCO/N=C\c1ccoc1/C=N/O

23
C8H10N2O3
H 1.407 2.540 -2.149
H 0.212 -3.804 -0.120
H -2.162 1.117 3.797
H -0.348 2.648 -2.357
C 0.616 1.246 -3.692
O 0.325 0.973 -1.367
H 1.459 0.558 -3.683
H 0.767 1.963 -4.496
C -0.017 -0.655 0.840
C -0.194 -1.435 1.961
C 0.124 -2.817 0.294
N 0.223 1.610 -0.136
H 0.029 -2.006 4.030
O -1.659 0.577 3.182
O -0.091 -2.754 1.631
H -0.034 1.298 1.795
H 0.350 -1.327 -1.272
C -0.397 -1.246 3.389
C 0.181 -1.578 -0.245
N -1.060 -0.355 4.027
C 0.505 1.969 -2.373
C 0.056 0.797 0.843
H -0.292 0.682 -3.900
SMILES: CCO/N=C\c1ccoc1/C=N\O

23
C6H11N5O
O 1.234 2.306 0.711
H 2.208 4.684 0.239
H 3.429 3.692 1.045
H -1.181 -4.194 -2.199
N -1.053 -1.149 -0.018
C -0.332 0.864 1.253
C 2.172 2.611 -0.321
N -2.083 -0.727 1.873
H 2.852 1.767 -0.443
C -1.148 -0.313 1.051
H -0.401 -1.109 -0.782
C 2.904 3.858 0.107
H -2.736 -4.025 -0.200
C -2.244 -3.220 -0.749
H -2.939 -2.874 -1.516
C -1.988 -2.107 0.206
H 1.633 2.763 -1.257
N 0.544 1.158 0.368
H -0.401 -4.107 -0.778
N -2.616 -1.880 1.332
N -0.994 -3.589 -1.413
H 3.631 4.136 -0.653
H -0.491 1.458 2.145
SMILES: CCO/N=C/c1nnc(CN)[nH]1

20
C5H9N5O
N -0.928 -3.074 -2.310
N -1.944 -1.081 -1.492
H -1.894 -0.476 -0.689
N 0.014 0.182 0.145
C 1.094 -2.798 -1.575
N 0.354 -1.714 -1.134
C -0.194 2.103 1.376
H 2.138 -2.920 -1.346
H 1.004 2.523 3.110
H 1.874 -0.705 -0.091
H 1.417 3.489 1.688
C 0.814 -0.696 -0.315
H -2.840 -1.495 -1.684
N 0.360 -3.605 -2.268
H -0.601 2.610 0.500
C -0.907 -1.957 -1.636
H -1.015 1.640 1.926
H -0.052 3.845 2.602
O 0.709 1.084 0.945
C 0.596 3.046 2.247
SMILES: CCO/N=C/n1cnnc1N

17
C4H6ClN5O
H -1.142 -2.485 0.823
O -0.378 -0.332 -0.442
H -0.297 2.735 -1.359
C -0.599 -2.654 -0.105
C 1.497 1.391 1.070
H -0.937 -3.594 -0.537
C -0.154 1.830 -0.791
N -0.094 2.842 1.390
Cl 2.526 0.307 0.296
N 0.427 1.971 0.490
N 0.634 2.755 2.445
C -0.845 -1.532 -1.079
H -1.903 -1.414 -1.311
H 0.461 -2.739 0.123
N -0.552 0.728 -1.289
N 1.646 1.861 2.282
H -0.292 -1.668 -2.007
SMILES: CCO/N=C\n1nnnc1Cl

51
C16H27N5O3
H 2.534 0.603 -0.750
C 3.059 -1.219 -3.439
H 0.023 -4.284 1.686
C -2.658 -0.929 -0.358
C 0.384 0.738 -0.869
H 2.935 -0.981 -4.495
H -2.445 1.138 -1.044
N -1.539 0.240 1.524
N 1.825 -1.209 -1.473
H 4.273 0.505 -3.007
C 4.310 -0.576 -2.882
C 0.727 -3.534 2.039
H -0.915 2.984 -1.580
C -1.361 -0.733 0.469
H -1.130 5.110 -0.352
C 0.094 4.469 1.292
C -2.078 0.139 -1.302
H 1.558 1.427 1.552
H 0.926 -3.683 3.096
H 1.665 -3.648 1.497
O 1.871 -0.730 -2.831
H 4.415 -0.807 -1.823
H -0.630 0.599 1.786
H 5.189 -0.954 -3.403
H -4.782 -0.762 -0.453
C -3.996 -0.702 0.300
H -2.638 -1.909 -0.834
H -3.643 -1.507 1.987
H 1.369 3.554 2.757
H -2.605 0.399 3.178
H -1.434 -0.738 3.278
H -4.026 0.300 0.737
C -0.430 3.101 -0.619
C 0.237 -2.123 1.831
H 3.100 -2.304 -3.329
N -0.758 -0.165 -0.741
H -1.106 -2.816 0.484
C 1.672 -0.047 -0.609
N -2.157 -0.356 2.675
H 1.694 -0.419 0.417
H 0.010 5.404 1.828
H 0.386 0.995 -1.932
C 0.313 2.041 -0.097
H 0.928 -1.691 -1.449
O 0.735 -1.178 2.435
O -4.270 -1.694 1.271
N -0.755 -1.981 0.920
C -0.547 4.303 0.069
C 0.968 2.226 1.123
C 0.856 3.430 1.813
H -2.156 -0.027 -2.376
SMILES: CCONC[C@H](c1ccccc1)N1C[C@H](CO)[C@@]1(NN)NC(C)=O